**Calculated bond strengths (isolated molecules, 298.15 K, ±0.7 kcal/mol)**

CNc1ncnc(CC2SCCC2C(=O)C2CCCCCCC2)n1:

bond,radicals formed,bond dissociation enthalpy (kcal/mol)
C-N,methyl radical ([CH3]) + [NH]c1ncnc(CC2SCCC2C(=O)C2CCCCCCC2)n1,92.6
C-N,C[NH] + O=C(C1CCCCCCC1)C1CCSC1Cc1n[c]ncn1,112.5
C-C,CNc1n[c]ncn1 + [CH2]C1SCCC1C(=O)C1CCCCCCC1,101.6
C-C,[CH2]c1ncnc(NC)n1 + O=C(C1[CH]SCC1)C1CCCCCCC1,74.8
C-C,CNc1ncnc(CC2[CH]CCS2)n1 + O=[C]C1CCCCCCC1,82.6
C-C,CNc1ncnc(CC2SCCC2[C]=O)n1 + [CH]1CCCCCCC1,80.7
C-H,[CH2]Nc1ncnc(CC2SCCC2C(=O)C2CCCCCCC2)n1 + hydrogen atom ([H]),92.8
N-H,C[N]c1ncnc(CC2SCCC2C(=O)C2CCCCCCC2)n1 + hydrogen atom ([H]),106.4
C-H,CNc1n[c]nc(CC2SCCC2C(=O)C2CCCCCCC2)n1 + hydrogen atom ([H]),107.2
C-H,CNc1ncnc([CH]C2SCCC2C(=O)C2CCCCCCC2)n1 + hydrogen atom ([H]),91.3
C-H,CNc1ncnc(C[C]2SCCC2C(=O)C2CCCCCCC2)n1 + hydrogen atom ([H]),91.5
C-H,CNc1ncnc(CC2S[CH]CC2C(=O)C2CCCCCCC2)n1 + hydrogen atom ([H]),93.5
C-H,CNc1ncnc(CC2SC[CH]C2C(=O)C2CCCCCCC2)n1 + hydrogen atom ([H]),99.4
C-H,CNc1ncnc(CC2SCC[C]2C(=O)C2CCCCCCC2)n1 + hydrogen atom ([H]),91.8
C-H,CNc1ncnc(CC2SCCC2C(=O)[C]2CCCCCCC2)n1 + hydrogen atom ([H]),83.8
C-H,CNc1ncnc(CC2SCCC2C(=O)C2[CH]CCCCCC2)n1 + hydrogen atom ([H]),97.3
C-H,CNc1ncnc(CC2SCCC2C(=O)C2C[CH]CCCCC2)n1 + hydrogen atom ([H]),93.6
C-H,CNc1ncnc(CC2SCCC2C(=O)C2CC[CH]CCCC2)n1 + hydrogen atom ([H]),94.0
C-H,CNc1ncnc(CC2SCCC2C(=O)C2CCC[CH]CCC2)n1 + hydrogen atom ([H]),96.2

CNc1ncnc(P(C)C[Si](C)(C)C)c1C=O:

bond,radicals formed,bond dissociation enthalpy (kcal/mol)
C-N,methyl radical ([CH3]) + CP(C[Si](C)(C)C)c1ncnc([NH])c1C=O,91.0
C-N,C[NH] + CP(C[Si](C)(C)C)c1ncn[c]c1C=O,111.1
C-P,CNc1ncn[c]c1C=O + C[P]C[Si](C)(C)C,79.4
C-P,CNc1ncnc([P]C[Si](C)(C)C)c1C=O + methyl radical ([CH3]),69.8
C-P,CNc1ncnc([P]C)c1C=O + [CH2][Si](C)(C)C,71.9
C-Si,[CH2]P(C)c1ncnc(NC)c1C=O + C[Si](C)C,89.9
C-Si,CNc1ncnc(P(C)C[Si](C)C)c1C=O + methyl radical ([CH3]),92.7
C-C,CNc1[c]c(P(C)C[Si](C)(C)C)ncn1 + formyl radical ([CH]=O),103.6
C-H,[CH2]Nc1ncnc(P(C)C[Si](C)(C)C)c1C=O + hydrogen atom ([H]),91.9
N-H,C[N]c1ncnc(P(C)C[Si](C)(C)C)c1C=O + hydrogen atom ([H]),104.6
C-H,CNc1n[c]nc(P(C)C[Si](C)(C)C)c1C=O + hydrogen atom ([H]),107.1
C-H,[CH2]P(C[Si](C)(C)C)c1ncnc(NC)c1C=O + hydrogen atom ([H]),98.2
C-H,CNc1ncnc(P(C)[CH][Si](C)(C)C)c1C=O + hydrogen atom ([H]),95.2
C-H,[CH2][Si](C)(C)CP(C)c1ncnc(NC)c1C=O + hydrogen atom ([H]),101.4
C-H,CNc1ncnc(P(C)C[Si](C)(C)C)c1[C]=O + hydrogen atom ([H]),91.8